## Geometry, calculated (gas phase, Å, at the energy minimum)

### CC(C)(C)c1nccc(C(N)=O)n1, C9H13N3O

Rotational constants (GHz): 1.494, 0.535, 0.431

26
CC(C)(C)c1nccc(C(N)=O)n1 C9H13N3O
C -1.680 -0.509 -1.956
C -0.234 -0.527 -1.450
C 0.427 -1.849 -1.853
C 0.537 0.637 -2.059
C -0.262 -0.444 0.065
N -0.896 -1.440 0.701
C -0.935 -1.381 2.029
C -0.355 -0.346 2.751
C 0.272 0.631 2.002
C 0.930 1.797 2.695
N 1.498 2.681 1.852
O 0.923 1.894 3.908
N 0.325 0.592 0.666
H -2.176 0.422 -1.681
H -2.243 -1.340 -1.535
H -1.688 -0.592 -3.043
H 0.418 -1.944 -2.940
H -0.106 -2.693 -1.422
H 1.464 -1.883 -1.517
H 0.082 1.593 -1.804
H 0.537 0.534 -3.145
H 1.570 0.652 -1.716
H -1.449 -2.192 2.531
H -0.378 -0.285 3.827
H 1.962 3.486 2.228
H 1.456 2.508 0.864

### CC(C)(C)c1nccc(N)n1, C8H13N3

Rotational constants (GHz): 1.998, 0.834, 0.675

24
CC(C)(C)c1nccc(N)n1 C8H13N3
C 1.444 0.697 -1.533
C 0.807 1.045 -0.184
C -0.183 2.197 -0.375
C 1.893 1.463 0.800
C 0.045 -0.169 0.317
N 0.392 -0.703 1.485
C -0.318 -1.776 1.872
C -1.345 -2.310 1.132
C -1.628 -1.670 -0.084
N -2.655 -2.077 -0.889
N -0.934 -0.610 -0.487
H 0.684 0.396 -2.251
H 1.974 1.566 -1.924
H 2.161 -0.118 -1.423
H -0.965 1.922 -1.080
H -0.651 2.467 0.573
H 0.343 3.074 -0.756
H 2.612 0.662 0.959
H 1.470 1.723 1.768
H 2.419 2.332 0.402
H -0.038 -2.214 2.821
H -1.904 -3.170 1.469
H -2.985 -3.019 -0.790
H -2.639 -1.707 -1.823

### CC(C)(C)c1nccc(S(C)(=O)=O)n1, C9H14N2O2S

Rotational constants (GHz): 1.200, 0.392, 0.338

28
CC(C)(C)c1nccc(S(C)(=O)=O)n1 C9H14N2O2S
C -0.915 1.658 -2.159
C -0.223 0.347 -1.777
C 1.289 0.521 -1.848
C -0.661 -0.760 -2.742
C -0.667 -0.050 -0.383
N -1.990 -0.162 -0.184
C -2.397 -0.508 1.032
C -1.514 -0.754 2.079
C -0.180 -0.632 1.749
S 1.073 -1.025 2.963
C 2.232 0.287 2.772
O 0.449 -0.921 4.249
O 1.699 -2.247 2.560
N 0.263 -0.281 0.547
H -1.997 1.549 -2.122
H -0.625 1.941 -3.171
H -0.624 2.463 -1.484
H 1.809 -0.397 -1.581
H 1.567 0.796 -2.866
H 1.629 1.308 -1.175
H -0.370 -0.494 -3.758
H -1.741 -0.893 -2.711
H -0.186 -1.708 -2.488
H -3.467 -0.588 1.178
H -1.831 -1.019 3.075
H 1.756 1.224 3.044
H 3.044 0.055 3.458
H 2.579 0.294 1.744

### CC(C)c1ccnc(-c2ccccc2)n1, C13H14N2

Rotational constants (GHz): 1.177, 0.369, 0.299

29
CC(C)c1ccnc(-c2ccccc2)n1 C13H14N2
C 3.269 -0.719 -0.170
C 2.635 0.193 -1.218
C 2.783 1.660 -0.823
C 1.180 -0.154 -1.397
C 0.665 -0.599 -2.609
C -0.691 -0.885 -2.649
N -1.486 -0.748 -1.591
C -0.903 -0.313 -0.466
C -1.767 -0.153 0.727
C -1.226 0.290 1.936
C -2.039 0.440 3.052
C -3.397 0.149 2.974
C -3.940 -0.292 1.771
C -3.131 -0.442 0.652
N 0.392 -0.012 -0.329
H 3.187 -1.768 -0.455
H 4.325 -0.477 -0.050
H 2.770 -0.585 0.788
H 3.132 0.031 -2.177
H 3.835 1.915 -0.705
H 2.352 2.319 -1.577
H 2.272 1.842 0.121
H 1.292 -0.719 -3.480
H -1.161 -1.235 -3.559
H -0.171 0.512 1.987
H -1.612 0.784 3.984
H -4.028 0.265 3.844
H -4.994 -0.519 1.705
H -3.541 -0.782 -0.286

### CC(C)c1ccnc(C(C)(C)C)n1, C11H18N2

Rotational constants (GHz): 1.262, 0.562, 0.467

31
CC(C)c1ccnc(C(C)(C)C)n1 C11H18N2
C 2.861 0.972 -1.167
C 2.734 0.182 0.132
C 2.736 1.117 1.339
C 1.477 -0.648 0.119
C 1.502 -2.037 0.204
C 0.282 -2.688 0.188
N -0.882 -2.039 0.099
C -0.810 -0.708 0.020
C -2.100 0.083 -0.108
C -3.321 -0.815 0.046
C -2.113 0.738 -1.494
C -2.125 1.174 0.966
N 0.320 0.009 0.024
H 2.893 0.311 -2.033
H 2.008 1.640 -1.278
H 3.772 1.571 -1.158
H 3.580 -0.505 0.215
H 1.883 1.792 1.285
H 3.649 1.710 1.356
H 2.671 0.559 2.273
H 2.432 -2.581 0.279
H 0.224 -3.768 0.250
H -3.329 -1.307 1.017
H -4.223 -0.208 -0.045
H -3.343 -1.590 -0.718
H -2.107 -0.019 -2.279
H -1.242 1.379 -1.623
H -3.013 1.342 -1.608
H -3.037 1.764 0.866
H -1.267 1.834 0.866
H -2.111 0.736 1.965

### CC(C)c1ccnc(O)n1, C7H10N2O

Rotational constants (GHz): 2.365, 0.976, 0.810

20
CC(C)c1ccnc(O)n1 C7H10N2O
C 2.026 0.073 1.044
C 1.304 -0.388 -0.220
C 1.727 0.450 -1.424
C -0.186 -0.304 -0.025
C -1.008 -1.427 -0.083
C -2.363 -1.227 0.114
N -2.883 -0.022 0.351
C -2.001 0.976 0.383
O -2.490 2.200 0.617
N -0.689 0.912 0.211
H 1.769 1.109 1.259
H 1.748 -0.535 1.905
H 3.105 0.002 0.908
H 1.550 -1.435 -0.409
H 1.462 1.493 -1.259
H 2.805 0.381 -1.568
H 1.235 0.111 -2.335
H -0.605 -2.409 -0.274
H -3.064 -2.051 0.083
H -3.441 2.091 0.721